# Enthalpies of isomers (computed, isolated molecules, 298.15 K)

## C14H23N3 (±0.012 eV)

| isomer | relative enthalpy (eV) |
| --- | --- |
| C/C=C/c1ccnc(CN)c1N[C@@H](C)C(C)C | 0.000 |
| C/C=C\c1ccnc(CN)c1N[C@@H](C)C(C)C | 0.137 |

## C11H19F3N2O (±0.03 eV)

| isomer | relative enthalpy (eV) |
| --- | --- |
| CC(C)(C)N[C@@H]1C[C@@H](C=O)[C@@H](C(F)F)[C@@H](F)N1 | 0.000 |
| NC[C@@H]1CC[C@@H](NC(F)(F)F)CCC[C@H]1C=O | 0.089 |
| CO[C@@]12[C@@H](CCC[C@@H]1N)CCN[C@H]2C(F)(F)F | 0.103 |
| CO[C@@H]1CC[C@@H]2NCNC[C@]2(C(F)(F)F)CC1 | 0.347 |
| NCC[C@@H]1CCCC[C@](/C=N/O)(C(F)(F)F)C1 | 1.185 |

## C3H6ClFS (±0.013 eV)

| isomer | relative enthalpy (eV) |
| --- | --- |
| F[C@@H](S)CCCl | 0.000 |
| CSC[C@@H](F)Cl | 0.082 |
| CS[C@@H](Cl)CF | 0.246 |

## C10H19NO (±0.01 eV)

| isomer | relative enthalpy (eV) |
| --- | --- |
| CC(C)(C)[C@@H]1CC[C@H](C(N)=O)C1 | 0.000 |
| CC(C)(C)[C@@H]1CC[C@@H](C(N)=O)C1 | 0.016 |

## C7H12BF3N4O5S (±0.013 eV)

| isomer | relative enthalpy (eV) |
| --- | --- |
| NN[C@@]1(B(O)O)NCS[C@@H]1N(C(=O)CC(=O)O)C(F)(F)F | 0.000 |
| NN[C@@]1(B(O)O)NCS[C@H]1N(C(=O)CC(=O)O)C(F)(F)F | 0.306 |

## C11H19F2NO (±0.011 eV)

| isomer | relative enthalpy (eV) |
| --- | --- |
| CCO[C@@]12CC[C@@H]1CCC[C@H](C(F)F)N2 | 0.000 |
| CCO[C@@]12CC[C@@H]1CCC[C@@H](C(F)F)N2 | 0.124 |
| CCO[C@@]12CC[C@H]1CCC[C@@H](C(F)F)N2 | 0.148 |
| CCO[C@@]12CC[C@H]1CCC[C@H](C(F)F)N2 | 0.156 |

## C14H16BrN5O2 (±0.014 eV)

| isomer | relative enthalpy (eV) |
| --- | --- |
| CN[C@@]1([N+](=O)[O-])CC[C@@](Br)(C#Cn2cccn2)C[C@H](C#N)C1 | 0.000 |
| CN[C@@]1([N+](=O)[O-])CC[C@@](Br)(C#Cn2cccn2)C[C@@H](C#N)C1 | 0.011 |
| CN[C@@]1([N+](=O)[O-])CC[C@](Br)(C#Cn2cccn2)C[C@H](C#N)C1 | 0.012 |
| CN[C@@]1([N+](=O)[O-])CC[C@](Br)(C#Cn2cccn2)C[C@@H](C#N)C1 | 0.026 |

## C8H16S (±0.008 eV)

| isomer | relative enthalpy (eV) |
| --- | --- |
| CC[C@@H]1CCC[C@H]1SC | 0.000 |
| CC[C@@H]1CCC[C@@H]1SC | 0.030 |